**Computed bond dissociation enthalpy by substituent (gas phase, 298.15 K, ±2 kJ/mol)**

substituent      molecule                  product                           bond dissociation enthalpy (kJ/mol)
methoxycarbonyl  CCc1cccc(C(=O)OC)n1       CCc1[c]ccc(C(=O)OC)n1 + [H]       473
ethyl            CCc1cccc(CC)n1            CCc1[c]ccc(CC)n1 + [H]            473
benzyl           CCc1cccc(Cc2ccccc2)n1     CCc1[c]ccc(Cc2ccccc2)n1 + [H]     473
ethynyl          C#Cc1cccc(CC)n1           C#Cc1cc[c]c(CC)n1 + [H]           473
trifluoromethyl  CCc1cccc(C(F)(F)F)n1      CCc1[c]ccc(C(F)(F)F)n1 + [H]      474
methylsulfonyl   CCc1cccc(S(C)(=O)=O)n1    CCc1[c]ccc(S(C)(=O)=O)n1 + [H]    475
nitro            CCc1cccc([N+](=O)[O-])n1  CCc1[c]ccc([N+](=O)[O-])n1 + [H]  476
acetoxy          CCc1cccc(OC(C)=O)n1       CCc1[c]ccc(OC(C)=O)n1 + [H]       476
acetamido        CCc1cccc(NC(C)=O)n1       CCc1[c]ccc(NC(C)=O)n1 + [H]       477
amino            CCc1cccc(N)n1             CCc1[c]ccc(N)n1 + [H]             478
methoxy          CCc1cccc(OC)n1            CCc1[c]ccc(OC)n1 + [H]            478
hydroxy          CCc1cccc(O)n1             CCc1[c]ccc(O)n1 + [H]             479

substituent      molecule                  product                       bond dissociation enthalpy (kJ/mol)
aminomethyl      CC(N)C(=O)OCCN            C[CH]N + NCCO[C]=O            359
ethyl            CCCOC(=O)C(C)N            CCCO[C]=O + C[CH]N            360
methylthio       CSCOC(=O)C(C)N            CSCO[C]=O + C[CH]N            362
fluoro           CC(N)C(=O)OCF             C[CH]N + O=[C]OCF             363
ethynyl          C#CCOC(=O)C(C)N           C#CCO[C]=O + C[CH]N           364
mercapto         CC(N)C(=O)OCS             C[CH]N + O=[C]OCS             365
hydroxy          CC(N)C(=O)OCO             C[CH]N + O=[C]OCO             365
chloro           CC(N)C(=O)OCCl            C[CH]N + O=[C]OCCl            366
bromo            CC(N)C(=O)OCBr            C[CH]N + O=[C]OCBr            367
methoxycarbonyl  COC(=O)COC(=O)C(C)N       COC(=O)CO[C]=O + C[CH]N       370
formyl           CC(N)C(=O)OCC=O           C[CH]N + O=[C]OCC=O           371
nitro            CC(N)C(=O)OC[N+](=O)[O-]  C[CH]N + O=[C]OC[N+](=O)[O-]  378